Computed bond lengths and angles (isolated molecules, atoms numbered as in the SMILES, hydrogens last):

C#CC/C(C)=C\C:

bond: length (Å)
C1#C2: 1.205
C2-C3: 1.465
C3-C4: 1.511
C4-C5: 1.500
C4=C6: 1.337
C6-C7: 1.496

angle: value (degrees)
C1-C2-C3: 179.0
C2-C3-C4: 112.1
C3-C4-C5: 114.7
C3-C4-C6: 123.7
C5-C4-C6: 121.6
C4-C6-C7: 128.2

CC[C@H](Br)[P@@](C)c1nnn(P(C)C)n1:

bond: length (Å)
C1-C2: 1.521
C2-C3: 1.522
C3-Br4: 1.967
C3-P5: 1.849
P5-C6: 1.827
P5-C7: 1.812
C7:N8: 1.362
N8:N9: 1.303
N9:N10: 1.331
N10-P11: 1.766
P11-C12: 1.826
P11-C13: 1.825
N10:N14: 1.338
N14:C7: 1.324

angle: value (degrees)
C1-C2-C3: 113.8
C2-C3-Br4: 110.3
C2-C3-P5: 111.4
Br4-C3-P5: 114.1
C3-P5-C6: 103.2
C3-P5-C7: 98.0
C6-P5-C7: 99.5
P5-C7-N8: 122.1
P5-C7-N14: 125.9
N8-C7-N14: 112.0
C7-N8-N9: 106.3
N8-N9-N10: 106.8
N9-N10-P11: 121.4
N9-N10-N14: 112.9

NC[C@H](O)/C=C/CF:

bond: length (Å)
N1-C2: 1.463
C2-C3: 1.525
C3-O4: 1.410
C3-C5: 1.493
C5=C6: 1.329
C6-C7: 1.489
C7-F8: 1.385

angle: value (degrees)
N1-C2-C3: 108.4
C2-C3-O4: 109.6
C2-C3-C5: 111.3
O4-C3-C5: 110.5
C3-C5-C6: 123.6
C5-C6-C7: 124.2
C6-C7-F8: 111.6

C=C(/C=C/C(F)(F)F)CC:

bond: length (Å)
C1=C2: 1.341
C2-C3: 1.463
C3=C4: 1.336
C4-C5: 1.488
C5-F6: 1.335
C5-F7: 1.342
C5-F8: 1.342
C2-C9: 1.504
C9-C10: 1.520

angle: value (degrees)
C1-C2-C3: 118.3
C1-C2-C9: 123.5
C3-C2-C9: 118.1
C2-C3-C4: 124.9
C3-C4-C5: 122.7
C4-C5-F6: 113.2
C4-C5-F7: 111.2
C4-C5-F8: 111.2
F6-C5-F7: 107.2
F6-C5-F8: 107.2
F7-C5-F8: 106.5
C2-C9-C10: 115.3

C=C(/C=C\C(F)(F)F)CC:

bond: length (Å)
C1=C2: 1.336
C2-C3: 1.474
C3=C4: 1.335
C4-C5: 1.496
C5-F6: 1.341
C5-F7: 1.343
C5-F8: 1.334
C2-C9: 1.504
C9-C10: 1.527

angle: value (degrees)
C1-C2-C3: 121.5
C1-C2-C9: 122.8
C3-C2-C9: 115.7
C2-C3-C4: 128.4
C3-C4-C5: 125.9
C4-C5-F6: 109.6
C4-C5-F7: 112.6
C4-C5-F8: 113.6
F6-C5-F7: 106.5
F6-C5-F8: 107.0
F7-C5-F8: 107.1
C2-C9-C10: 112.1

CC(=O)[C@H](C)CC(=O)O:

bond: length (Å)
C1-C2: 1.501
C2=O3: 1.212
C2-C4: 1.523
C4-C5: 1.529
C4-C6: 1.517
C6-C7: 1.502
C7=O8: 1.205
C7-O9: 1.345

angle: value (degrees)
C1-C2-O3: 122.5
C1-C2-C4: 116.8
O3-C2-C4: 120.6
C2-C4-C5: 108.3
C2-C4-C6: 110.1
C5-C4-C6: 111.0
C4-C6-C7: 111.5
C6-C7-O8: 125.2
C6-C7-O9: 112.1
O8-C7-O9: 122.7